**Computed deprotonation enthalpies (isolated molecules, 298.15 K, ±1.8 kJ/mol)**

CP(C)C=CN

ion formed: atom | deprotonation enthalpy (kJ/mol)
CP(C)C=C[NH-]: N | 1515.4

NC=CC(N)=O

[NH-]C=CC(N)=O: N | 1500.9
[NH-]C(=O)C=CN: N | 1514.2

NC=CC1CCC1

[NH-]C=CC1CCC1: N | 1558.1

NC=CCl

[NH-]C=CCl: N | 1533.2